Calculated deprotonation enthalpies of COC(C)=NCC(=O)O (isolated molecules, 298.15 K, from a machine-learned potential, ±2 kJ/mol)

| ion formed | atom | deprotonation enthalpy (kJ/mol) |
| --- | --- | --- |
| COC(C)=NCC(=O)[O-] | O | 1432 |
| COC(C)=N[CH-]C(=O)O | C | 1500 |